Calculated positions (Å), relaxed molecules. Atoms in no particular order

24
C7H13FO3
H 0.87 -0.34 -2.75
C 0.99 -1.07 -0.73
C 1.34 -0.07 -1.80
H -0.16 2.03 -3.10
C 0.95 1.35 -1.43
H -0.03 0.09 3.58
H 2.42 -0.06 -1.98
H -1.42 1.21 3.45
H -2.31 -0.27 1.60
H 1.43 -2.05 -0.96
O -0.42 -1.17 -0.70
C -0.88 -1.96 0.36
C 0.75 2.30 -2.57
C -1.25 -0.18 1.84
H -0.80 0.60 1.21
H 0.66 3.32 -2.20
F -1.83 -0.65 4.09
H -0.41 -2.95 0.35
H 1.57 2.23 -3.28
O 0.82 1.69 -0.27
H -1.96 -2.05 0.20
O -0.60 -1.43 1.61
C -1.08 0.19 3.28
H 1.37 -0.74 0.23

Bonds of each atom but hydrogen, with their lengths:
C2: C3 1.51, H10 1.10, O11 1.41, H24 1.08
C3: H1 1.09, C2 1.51, C5 1.52, H7 1.09
C5: C3 1.52, C13 1.50, O20 1.22
O11: C2 1.41, C12 1.40
C12: O11 1.40, H18 1.10, H21 1.10, O22 1.39
C13: H4 1.09, C5 1.50, H16 1.09, H19 1.09
C14: H9 1.09, H15 1.10, O22 1.43, C23 1.50
F17: C23 1.39
O20: C5 1.22
O22: C12 1.39, C14 1.43
C23: H6 1.10, H8 1.09, C14 1.50, F17 1.39

Double bond: C5=O20

SMILES: CC(=O)CCOCOCCF

Atoms in the order of the SMILES: C13, C5, O20, C3, C2, O11, C12, O22, C14, C23, F17

---

22
C10H9NO2
O -3.98 -1.01 1.53
H 1.91 -1.88 -0.38
H 3.49 -1.38 -1.95
H 4.86 -0.30 -1.63
C -0.28 1.28 -0.09
H -3.06 2.01 0.73
C 1.82 0.26 -0.66
O 3.08 0.47 -1.11
C 0.00 -1.09 0.15
N -2.68 -1.24 1.12
C -4.24 0.30 1.41
H -0.40 -2.06 0.42
H 1.43 2.35 -0.82
C 3.92 -0.67 -1.25
C 1.02 1.39 -0.55
H -5.22 0.62 1.71
C -0.81 0.04 0.27
C -2.19 -0.08 0.76
C -3.16 0.96 0.93
H -0.89 2.17 -0.01
C 1.31 -0.99 -0.31
H 4.08 -1.15 -0.28

Bonds of each atom but hydrogen, with their lengths:
O1: N10 1.38, C11 1.34
C5: C15 1.38, C17 1.40, H20 1.08
C7: O8 1.35, C15 1.39, C21 1.39
O8: C7 1.35, C14 1.42
C9: H12 1.08, C17 1.40, C21 1.39
N10: O1 1.38, C18 1.31
C11: O1 1.34, H16 1.07, C19 1.35
C14: H3 1.09, H4 1.08, O8 1.42, H22 1.09
C15: C5 1.38, C7 1.39, H13 1.08
C17: C5 1.40, C9 1.40, C18 1.47
C18: N10 1.31, C17 1.47, C19 1.43
C19: H6 1.07, C11 1.35, C18 1.43
C21: H2 1.08, C7 1.39, C9 1.39

Aromatic bonds: O1:N10, O1:C11, C5:C15, C5:C17, C7:C15, C7:C21, C9:C17, C9:C21, N10:C18, C11:C19, C18:C19

SMILES: COc1ccc(-c2ccon2)cc1

Atoms in the order of the SMILES: C14, O8, C7, C15, C5, C17, C18, C19, C11, O1, N10, C9, C21

---

30
C8H18O3Si
H -2.69 -0.67 -0.64
H -3.48 0.56 0.35
H -2.82 -0.90 2.98
C -1.90 -1.24 2.50
H 3.56 -2.29 -1.35
H -0.54 2.37 1.47
O 2.55 -0.77 -2.43
C -2.53 0.25 -0.08
C -0.95 1.62 2.15
H 0.91 3.00 -1.63
H 0.49 -0.70 -2.55
H -2.11 -2.20 2.02
H 1.77 -2.60 -1.67
C 2.58 -1.89 -1.53
H 0.31 -1.77 0.54
H 1.15 -0.45 1.35
C 1.00 1.95 -1.86
H -0.24 1.49 2.97
C 2.25 -0.55 -1.05
H 3.00 0.02 -0.51
H 0.29 1.69 -2.64
H -1.87 2.02 2.58
H -1.17 -1.43 3.30
H 2.01 1.74 -2.22
C 0.81 -0.16 -0.74
C 0.37 -0.69 0.61
O 0.72 1.25 -0.66
Si -1.26 0.01 1.27
O -0.03 -0.68 -1.73
H -2.20 1.01 -0.79

Bonds of each atom but hydrogen, with their lengths:
C4: H3 1.09, H12 1.09, H23 1.10, Si28 1.87
O7: C14 1.44, C19 1.43
C8: H1 1.09, H2 1.09, Si28 1.87, H30 1.09
C9: H6 1.09, H18 1.09, H22 1.09, Si28 1.86
C14: H5 1.07, O7 1.44, H13 1.09, C19 1.46
C17: H10 1.08, H21 1.09, H24 1.09, O27 1.42
C19: O7 1.43, C14 1.46, H20 1.09, C25 1.52
C25: C19 1.52, C26 1.52, O27 1.42, O29 1.40
C26: H15 1.08, H16 1.10, C25 1.52, Si28 1.89
O27: C17 1.42, C25 1.42
Si28: C4 1.87, C8 1.87, C9 1.86, C26 1.89
O29: H11 0.97, C25 1.40

SMILES: CO[C@](O)(C[Si](C)(C)C)[C@H]1CO1

Atoms in the order of the SMILES: C17, O27, C25, O29, C26, Si28, C8, C4, C9, C19, C14, O7